A relaxed molecule, calculated positions (bohr). Atoms in the order of the SMILES, hydrogens last

27
C6H15BO4Si
C -3.796 -1.052 -1.971
Si -0.777 -2.861 -2.138
C 1.060 -1.945 -4.994
C -1.390 -6.330 -2.086
C 1.175 -2.087 0.775
C 1.347 0.692 1.135
O 2.768 2.069 -0.038
O -0.319 1.537 2.825
C -0.579 4.264 3.070
B 1.713 5.618 4.475
O 1.110 7.178 6.427
O 4.153 5.325 3.774
H -4.820 -1.458 -0.228
H -3.451 0.980 -2.038
H -5.022 -1.533 -3.556
H 2.803 -3.036 -5.134
H 1.572 0.049 -4.922
H -0.034 -2.274 -6.709
H 0.373 -7.397 -2.083
H -2.470 -6.908 -3.745
H -2.465 -6.873 -0.414
H 0.308 -2.968 2.421
H 3.069 -2.841 0.492
H -2.327 4.495 4.122
H -0.844 5.061 1.185
H 2.585 7.996 7.097
H 4.255 4.299 2.263

Bonds of each atom but hydrogen, with their lengths:
C1: Si2 3.523, H13 2.062, H14 2.062, H15 2.061
Si2: C1 3.523, C3 3.517, C4 3.523, C5 3.591
C3: Si2 3.517, H16 2.061, H17 2.060, H18 2.061
C4: Si2 3.523, H19 2.061, H20 2.062, H21 2.061
C5: Si2 3.591, C6 2.807, H22 2.058, H23 2.058
C6: C5 2.807, O7 2.300, O8 2.519
O7: C6 2.300
O8: C6 2.519, C9 2.750
C9: O8 2.750, B10 3.010, H24 2.053, H25 2.064
B10: C9 3.010, O11 2.571, O12 2.556
O11: B10 2.571, H26 1.815
O12: B10 2.556, H27 1.829

Double bond: C6=O7

SMILES: C[Si](C)(C)CC(=O)OCB(O)O